# Electron affinities of radicals, computed (isolated molecules, 298.15 K, from a machine-learned potential, ±0.03 eV)

radical	anion	electron affinity (eV)
COC(=O)[CH]OC(=O)C(N)NC(C)=O	COC(=O)[CH-]OC(=O)C(N)NC(C)=O	2.164
COC(=O)COC(=O)[C](N)NC(C)=O	COC(=O)COC(=O)[C-](N)NC(C)=O	1.618
COC(=O)COC(=O)C([NH])NC(C)=O	COC(=O)COC(=O)C([NH-])NC(C)=O	1.881
COC(=O)COC(=O)C(N)[N]C(C)=O	COC(=O)COC(=O)C(N)[N-]C(C)=O	3.231
[CH2]C(=O)NC(N)C(=O)OCC(=O)OC	[CH2-]C(=O)NC(N)C(=O)OCC(=O)OC	1.759
[NH]Cc1ncnc(B(O)OCCCc2coc(Br)c2)n1	[NH-]Cc1ncnc(B(O)OCCCc2coc(Br)c2)n1	1.147
NCc1ncnc(B([O])OCCCc2coc(Br)c2)n1	NCc1ncnc(B([O-])OCCCc2coc(Br)c2)n1	3.772